# Bond lengths and angles (calculated, gas phase, atoms numbered as in the SMILES, hydrogens last)

## COC(=O)/C=C\C=N/C1CCC1

bond,length (Å)
C1-O2,1.431
O2-C3,1.345
C3=O4,1.206
C3-C5,1.481
C5=C6,1.344
C6-C7,1.467
C7=N8,1.281
N8-C9,1.447
C9-C10,1.548
C10-C11,1.544
C11-C12,1.545
C12-C9,1.539

angle,value (degrees)
C1-O2-C3,114.3
O2-C3-O4,123.2
O2-C3-C5,109.5
O4-C3-C5,127.4
C3-C5-C6,125.8
C5-C6-C7,126.6
C6-C7-N8,125.5
C7-N8-C9,119.9
N8-C9-C10,117.6
N8-C9-C12,116.3
C10-C9-C12,88.1
C9-C10-C11,88.1
C10-C11-C12,88.0
C11-C12-C9,88.4

## COC(=O)/C=C\C=N/CC#N

bond,length (Å)
C1-O2,1.433
O2-C3,1.341
C3=O4,1.206
C3-C5,1.483
C5=C6,1.343
C6-C7,1.466
C7=N8,1.281
N8-C9,1.465
C9-C10,1.467
C10#N11,1.156

angle,value (degrees)
C1-O2-C3,114.4
O2-C3-O4,123.5
O2-C3-C5,109.5
O4-C3-C5,127.1
C3-C5-C6,125.9
C5-C6-C7,125.7
C6-C7-N8,126.5
C7-N8-C9,118.9
N8-C9-C10,112.5
C9-C10-N11,178.6